**Computed vibrations (isolated molecules, harmonic)**

c1cc2nncc(Nc3ccc4c(c3)CCNC4)c2cn1, C16H15N5:

Frequencies (harmonic, cm-1): 23, 29, 48, 98, 109, 126, 172, 173, 226, 231, 275, 306, 338, 357, 407, 414, 421, 441, 465, 479, 488, 507, 548, 560, 592, 602, 630, 667, 687, 712, 746, 765, 783, 814, 820, 828, 840, 849, 885, 893, 915, 922, 931, 946, 954, 983, 983, 998, 1025, 1043, 1100, 1114, 1120, 1145, 1162, 1165, 1186, 1199, 1221, 1227, 1255, 1261, 1284, 1295, 1323, 1324, 1339, 1362, 1371, 1376, 1382, 1399, 1423, 1441, 1477, 1480, 1485, 1495, 1496, 1501, 1539, 1558, 1587, 1612, 1635, 1654, 1664, 3018, 3018, 3037, 3070, 3083, 3099, 3144, 3167, 3178, 3186, 3194, 3217, 3219, 3509, 3641
Zero-point energy: 182.3 kcal/mol
Entropy at 298.15 K (vibrations below 60 cm^-1 counted as 60): 534.6 J/(mol K)
Rotational constants (GHz): 0.925, 0.135, 0.125

c1cc2nncnc2cn1, C6H4N4:

Frequencies (harmonic, cm-1): 164, 176, 374, 386, 472, 480, 518, 566, 644, 683, 801, 832, 843, 849, 950, 971, 982, 1001, 1010, 1048, 1139, 1210, 1262, 1312, 1316, 1380, 1423, 1477, 1496, 1554, 1611, 1642, 3178, 3199, 3213, 3219
Zero-point energy: 62.0 kcal/mol
Entropy at 298.15 K (vibrations below 60 cm^-1 counted as 60): 339.3 J/(mol K)
Rotational constants (GHz): 3.346, 1.325, 0.949

c1cc2nnsc2c(CC[C@@H]2CCCCSC2)n1, C13H17N3S2:

Frequencies (harmonic, cm-1): 16, 34, 39, 80, 115, 130, 160, 203, 215, 240, 261, 273, 305, 316, 359, 420, 434, 444, 481, 489, 505, 518, 548, 588, 590, 626, 672, 676, 709, 754, 780, 783, 799, 831, 845, 854, 883, 895, 921, 951, 984, 989, 1015, 1019, 1045, 1068, 1072, 1090, 1111, 1124, 1129, 1161, 1200, 1213, 1228, 1242, 1245, 1267, 1288, 1289, 1318, 1322, 1332, 1342, 1358, 1364, 1378, 1384, 1391, 1400, 1407, 1420, 1463, 1469, 1480, 1483, 1487, 1499, 1500, 1504, 1591, 1615, 2990, 3017, 3018, 3020, 3024, 3034, 3039, 3047, 3065, 3066, 3072, 3083, 3096, 3098, 3120, 3193, 3226
Zero-point energy: 180.5 kcal/mol
Entropy at 298.15 K (vibrations below 60 cm^-1 counted as 60): 532.6 J/(mol K)
Rotational constants (GHz): 0.740, 0.179, 0.158

c1cc2nnsc2cc1/N=N/C1CCCC1, C11H12N4S:

Frequencies (harmonic, cm-1): 16, 24, 57, 76, 99, 194, 198, 215, 263, 304, 366, 385, 432, 465, 473, 511, 539, 567, 571, 635, 637, 661, 734, 758, 764, 835, 849, 861, 880, 894, 902, 926, 927, 938, 968, 996, 1027, 1032, 1051, 1072, 1104, 1131, 1195, 1204, 1222, 1241, 1244, 1262, 1281, 1315, 1319, 1335, 1340, 1350, 1358, 1376, 1390, 1440, 1484, 1486, 1490, 1498, 1516, 1564, 1598, 1647, 3044, 3049, 3052, 3055, 3072, 3105, 3107, 3113, 3120, 3209, 3213, 3228
Zero-point energy: 138.5 kcal/mol
Entropy at 298.15 K (vibrations below 60 cm^-1 counted as 60): 487.7 J/(mol K)
Rotational constants (GHz): 1.853, 0.175, 0.167

c1cc2nocc2nc1CC1CC1, C10H10N2O:

Frequencies (harmonic, cm-1): 35, 50, 87, 168, 222, 285, 311, 348, 403, 452, 459, 536, 602, 610, 656, 745, 770, 781, 807, 815, 824, 832, 855, 901, 905, 937, 954, 977, 994, 1009, 1051, 1078, 1120, 1138, 1146, 1159, 1202, 1216, 1230, 1262, 1298, 1324, 1338, 1393, 1419, 1450, 1472, 1474, 1483, 1519, 1564, 1605, 1672, 3036, 3104, 3144, 3148, 3157, 3186, 3216, 3231, 3244, 3284
Zero-point energy: 115.4 kcal/mol
Entropy at 298.15 K (vibrations below 60 cm^-1 counted as 60): 422.8 J/(mol K)
Rotational constants (GHz): 2.205, 0.438, 0.398

c1cc2nocc2nc1/N=N/[C@@H]1CCCNC1, C11H13N5O:

Frequencies (harmonic, cm-1): 11, 45, 59, 61, 150, 195, 213, 224, 239, 304, 360, 377, 432, 440, 462, 466, 472, 536, 556, 593, 610, 655, 703, 760, 775, 782, 815, 830, 846, 852, 876, 893, 895, 936, 941, 970, 980, 991, 1008, 1054, 1108, 1120, 1133, 1140, 1149, 1174, 1192, 1219, 1244, 1295, 1306, 1320, 1325, 1334, 1348, 1377, 1382, 1386, 1392, 1402, 1453, 1476, 1484, 1491, 1491, 1501, 1507, 1561, 1571, 1596, 1666, 3023, 3026, 3029, 3032, 3038, 3079, 3087, 3096, 3098, 3212, 3234, 3284, 3515
Zero-point energy: 151.9 kcal/mol
Entropy at 298.15 K (vibrations below 60 cm^-1 counted as 60): 490.6 J/(mol K)
Rotational constants (GHz): 1.983, 0.165, 0.162